Bond lengths and angles, computed (isolated molecules, atoms numbered as in the SMILES, hydrogens last)

C=C/C=C(\C(=O)C1CCC1)[C@@H]1CO1:

bond	length (Å)
C1=C2	1.340
C2-C3	1.450
C3=C4	1.349
C4-C5	1.493
C5=O6	1.216
C5-C7	1.507
C7-C8	1.538
C8-C9	1.544
C9-C10	1.544
C4-C11	1.491
C11-C12	1.468
C12-O13	1.429
C10-C7	1.558
O13-C11	1.422

angle	value (degrees)
C1-C2-C3	120.8
C2-C3-C4	127.8
C3-C4-C5	123.7
C3-C4-C11	119.5
C5-C4-C11	116.8
C4-C5-O6	122.5
C4-C5-C7	116.4
O6-C5-C7	121.1
C5-C7-C8	118.3
C5-C7-C10	115.9
C8-C7-C10	88.5
C7-C8-C9	88.5
C8-C9-C10	88.7
C9-C10-C7	87.8

C=C/C=C(/C(=O)C1CCC1)S(C)(=O)=O:

bond	length (Å)
C1=C2	1.340
C2-C3	1.451
C3=C4	1.347
C4-C5	1.504
C5=O6	1.214
C5-C7	1.498
C7-C8	1.557
C8-C9	1.545
C9-C10	1.545
C4-S11	1.776
S11-C12	1.761
S11=O13	1.434
S11=O14	1.433
C10-C7	1.538

angle	value (degrees)
C1-C2-C3	119.9
C2-C3-C4	130.3
C3-C4-C5	121.0
C3-C4-S11	124.9
C5-C4-S11	114.1
C4-C5-O6	120.3
C4-C5-C7	116.8
O6-C5-C7	122.8
C5-C7-C8	114.4
C5-C7-C10	118.0
C8-C7-C10	88.9
C7-C8-C9	87.8
C8-C9-C10	89.1
C9-C10-C7	88.4

C=C/C=C(/C(=O)C1CCC1)[N+](=O)[O-]:

bond	length (Å)
C1=C2	1.340
C2-C3	1.446
C3=C4	1.341
C4-C5	1.497
C5=O6	1.214
C5-C7	1.500
C7-C8	1.558
C8-C9	1.543
C9-C10	1.544
C4-N11	1.461
N11=O12	1.223
N11-O13	1.224
C10-C7	1.542

angle	value (degrees)
C1-C2-C3	121.0
C2-C3-C4	127.3
C3-C4-C5	122.6
C3-C4-N11	120.0
C5-C4-N11	117.3
C4-C5-O6	118.3
C4-C5-C7	119.4
O6-C5-C7	122.2
C5-C7-C8	116.3
C5-C7-C10	117.3
C8-C7-C10	87.9
C7-C8-C9	88.1
C8-C9-C10	88.4
C9-C10-C7	88.6

C=C/C=C(\C(=O)C1CCC1)[N+](=O)[O-]:

bond	length (Å)
C1=C2	1.340
C2-C3	1.446
C3=C4	1.343
C4-C5	1.498
C5=O6	1.214
C5-C7	1.503
C7-C8	1.548
C8-C9	1.543
C9-C10	1.543
C4-N11	1.462
N11=O12	1.226
N11-O13	1.221
C10-C7	1.552

angle	value (degrees)
C1-C2-C3	120.4
C2-C3-C4	126.0
C3-C4-C5	126.4
C3-C4-N11	117.5
C5-C4-N11	116.2
C4-C5-O6	119.1
C4-C5-C7	119.2
O6-C5-C7	121.5
C5-C7-C8	116.4
C5-C7-C10	116.8
C8-C7-C10	87.7
C7-C8-C9	88.6
C8-C9-C10	88.2
C9-C10-C7	88.4

C=C/C=C(/C(=O)C1CCC1)c1ccncc1:

bond	length (Å)
C1=C2	1.340
C2-C3	1.448
C3=C4	1.349
C4-C5	1.503
C5=O6	1.215
C5-C7	1.503
C7-C8	1.558
C8-C9	1.545
C9-C10	1.545
C4-C11	1.482
C11:C12	1.394
C12:C13	1.389
C13:N14	1.336
N14:C15	1.335
C15:C16	1.390
C10-C7	1.538
C16:C11	1.394

angle	value (degrees)
C1-C2-C3	122.1
C2-C3-C4	125.8
C3-C4-C5	117.7
C3-C4-C11	122.3
C5-C4-C11	119.9
C4-C5-O6	120.8
C4-C5-C7	117.6
O6-C5-C7	121.5
C5-C7-C8	116.6
C5-C7-C10	118.0
C8-C7-C10	88.7
C7-C8-C9	87.8
C8-C9-C10	88.9
C9-C10-C7	88.5

C=C/C=C(\C(=O)[C@@H]1CO1)C(F)(F)F:

bond	length (Å)
C1=C2	1.340
C2-C3	1.449
C3=C4	1.348
C4-C5	1.495
C5=O6	1.212
C5-C7	1.506
C7-C8	1.470
C8-O9	1.418
C4-C10	1.503
C10-F11	1.344
C10-F12	1.333
C10-F13	1.342
O9-C7	1.420

angle	value (degrees)
C1-C2-C3	120.1
C2-C3-C4	127.7
C3-C4-C5	123.6
C3-C4-C10	118.4
C5-C4-C10	117.9
C4-C5-O6	121.4
C4-C5-C7	118.7
O6-C5-C7	119.9
C5-C7-C8	117.2
C5-C7-O9	114.5
C8-C7-O9	58.8
C7-C8-O9	58.9
C8-O9-C7	62.4
C4-C10-F11	112.3